Reaction enthalpies from bond strengths, computed (gas phase, 298.15 K, bond dissociation enthalpies in kJ/mol, from a machine-learned potential, ±2 kJ/mol)

CC(=O)OC1CCCC([N+](=O)[O-])O1 + Cl -> CC(=O)Cl + O=[N+]([O-])C1CCCC(O)O1; broken C-O in CC(=O)OC1CCCC([N+](=O)[O-])O1 398.8, Cl-H in Cl 431.1; formed C-Cl in CC(=O)Cl 352.4, O-H in O=[N+]([O-])C1CCCC(O)O1 442.9; ΔH 829.9 - 795.3 = 34.6 kJ/mol